# Effects of one substituent (computed, isolated molecules, 298.15 K, ±2 kJ/mol)

## Bond dissociation enthalpy

| substituent | molecule | product | bond dissociation enthalpy (kJ/mol) |
| --- | --- | --- | --- |
| amino | NC=C=CCC(N)=O | [CH]=C=CN + [CH2]C(N)=O | 297 |
| dimethylphosphino | CP(C)C=C=CCC(N)=O | [CH]=C=CP(C)C + [CH2]C(N)=O | 316 |
| H | C=C=CCC(N)=O | [CH]=C=C + [CH2]C(N)=O | 316 |
| tert-butyl | CC(C)(C)C=C=CCC(N)=O | [CH]=C=CC(C)(C)C + [CH2]C(N)=O | 323 |
| methylsulfinyl | CS(=O)C=C=CCC(N)=O | [CH]=C=CS(C)=O + [CH2]C(N)=O | 342 |

| substituent | molecule | product | bond dissociation enthalpy (kJ/mol) |
| --- | --- | --- | --- |
| benzyl | O=C(NCS)c1cccc(Cc2ccccc2)c1 | [NH]C(=O)c1cccc(Cc2ccccc2)c1 + [CH2]S | 373 |
| isopropyl | CC(C)c1cccc(C(=O)NCS)c1 | CC(C)c1cccc(C([NH])=O)c1 + [CH2]S | 373 |
| methoxy | COc1cccc(C(=O)NCS)c1 | COc1cccc(C([NH])=O)c1 + [CH2]S | 374 |
| chloro | O=C(NCS)c1cccc(Cl)c1 | [NH]C(=O)c1cccc(Cl)c1 + [CH2]S | 374 |
| bromo | O=C(NCS)c1cccc(Br)c1 | [NH]C(=O)c1cccc(Br)c1 + [CH2]S | 374 |

## Deprotonation enthalpy

| substituent | molecule | product | deprotonation enthalpy (kJ/mol) |
| --- | --- | --- | --- |
| 4-cyanophenyl | C=C(C)CC(C)OC(=O)Cc1ccc(C#N)cc1 | C=C(C)CC(C)OC(=O)[CH-]c1ccc(C#N)cc1 | 1412 |
| bromo | C=C(C)CC(C)OC(=O)CBr | C=C(C)CC(C)OC(=O)[CH-]Br | 1498 |
| propargyl | C#CCCC(=O)OC(C)CC(=C)C | C#CC[CH-]C(=O)OC(C)CC(=C)C | 1527 |
| cyclobutyl | C=C(C)CC(C)OC(=O)CC1CCC1 | C=C(C)CC(C)OC(=O)[CH-]C1CCC1 | 1531 |
| H | C=C(C)CC(C)OC(C)=O | C=C(C)CC(C)OC([CH2-])=O | 1550 |